# Conformers, computed (isolated molecules, atoms numbered as in the SMILES, hydrogens last, ±0.4 kJ/mol)

## C=C(/C=N/O)[C@@]1(/C=C(\[C@H]2CCCCN2)S(N)(=O)=O)CCCSC1

{"conformer": "1", "shape": "C1-C2-C3-N4 170°; C3-N4-O5-H27 180°; C1-C2-C6-C7 8°; C2-C6-C7-C8 66°; C7-C8-C9-C10 103°; C2 on C6 equatorial; C7 on C6 axial; C8 on C9 equatorial", "energy_above_the_lowest_kj_per_mol": 0.0}
{"conformer": "2", "shape": "C1-C2-C3-N4 -175°; C3-N4-O5-H27 -179°; C1-C2-C6-C7 108°; C2-C6-C7-C8 119°; C7-C8-C9-C10 95°; hydrogen bond N16-H···N14 2.10 Å", "energy_above_the_lowest_kj_per_mol": 11.8}
{"conformer": "3", "shape": "C1-C2-C3-N4 179°; C3-N4-O5-H27 -176°; C1-C2-C6-C7 129°; C2-C6-C7-C8 -57°; C7-C8-C9-C10 108°", "energy_above_the_lowest_kj_per_mol": 31.4}
{"conformer": "4", "shape": "C1-C2-C3-N4 -42°; C3-N4-O5-H27 178°; C1-C2-C6-C7 20°; C2-C6-C7-C8 60°; C7-C8-C9-C10 105°", "energy_above_the_lowest_kj_per_mol": 32.7}
{"conformer": "5", "shape": "C1-C2-C3-N4 -178°; C3-N4-O5-H27 179°; C1-C2-C6-C7 -131°; C2-C6-C7-C8 84°; C7-C8-C9-C10 165°", "energy_above_the_lowest_kj_per_mol": 36.1}

## C=C(/C=N\O)[C@@]1(/C=C(/[C@H]2CCCCN2)S(N)(=O)=O)CCCSC1

{"conformer": "1", "shape": "C1-C2-C3-N4 -80°; C3-N4-O5-H27 -179°; C1-C2-C6-C7 -9°; C2-C6-C7-C8 84°; C7-C8-C9-C10 -19°; C2 on C6 equatorial; C7 on C6 axial; C8 on C9 equatorial", "energy_above_the_lowest_kj_per_mol": 0.0}
{"conformer": "2", "shape": "C1-C2-C3-N4 -49°; C3-N4-O5-H27 -179°; C1-C2-C6-C7 33°; C2-C6-C7-C8 50°; C7-C8-C9-C10 129°; hydrogen bond N14-H···O17 2.17 Å; hydrogen bond N16-H···O5 1.95 Å", "energy_above_the_lowest_kj_per_mol": 10.5}
{"conformer": "3", "shape": "C1-C2-C3-N4 60°; C3-N4-O5-H27 16°; C1-C2-C6-C7 -24°; C2-C6-C7-C8 -61°; C7-C8-C9-C10 106°; hydrogen bond O5-H···O18 2.01 Å", "energy_above_the_lowest_kj_per_mol": 14.6}
{"conformer": "4", "shape": "C1-C2-C3-N4 -27°; C3-N4-O5-H27 -178°; C1-C2-C6-C7 130°; C2-C6-C7-C8 -53°; C7-C8-C9-C10 -103°; hydrogen bond N16-H···O5 2.13 Å", "energy_above_the_lowest_kj_per_mol": 18.4}

## C=C(/C=N/O)[C@@H]1C[C@@H]([N+](=O)[O-])[C@@](O)(CN)[C@@]1(CC)C(C)(C)C

{"conformer": "1", "shape": "C1-C2-C3-N4 37°; C3-N4-O5-H26 -178°; C1-C2-C6-C7 44°; C7-C8-N9-O10 38°; C8-C12-O13-H31 89°; hydrogen bond O13-H···N15 1.96 Å; hydrogen bond N15-H···O10 2.27 Å", "energy_above_the_lowest_kj_per_mol": 0.0}
{"conformer": "2", "shape": "C1-C2-C3-N4 -172°; C3-N4-O5-H26 -180°; C1-C2-C6-C7 54°; C7-C8-N9-O10 180°; C8-C12-O13-H31 85°; hydrogen bond O13-H···N15 1.98 Å", "energy_above_the_lowest_kj_per_mol": 2.4}
{"conformer": "3", "shape": "C1-C2-C3-N4 -172°; C3-N4-O5-H26 -179°; C1-C2-C6-C7 58°; C7-C8-N9-O10 172°; C8-C12-O13-H31 58°", "energy_above_the_lowest_kj_per_mol": 3.1}
{"conformer": "4", "shape": "C1-C2-C3-N4 -177°; C3-N4-O5-H26 -179°; C1-C2-C6-C7 45°; C7-C8-N9-O10 45°; C8-C12-O13-H31 152°; hydrogen bond O13-H···N15 2.01 Å", "energy_above_the_lowest_kj_per_mol": 13.7}
{"conformer": "5", "shape": "C1-C2-C3-N4 36°; C3-N4-O5-H26 -178°; C1-C2-C6-C7 -129°; C7-C8-N9-O10 -151°; C8-C12-O13-H31 93°; hydrogen bond O13-H···N15 1.86 Å; hydrogen bond N15-H···O10 2.12 Å", "energy_above_the_lowest_kj_per_mol": 16.6}

## C=C(/C=N/O)[C@@H]1C[C@H]([N+](=O)[O-])[C@@](O)(CN)[C@]1(CC)C(C)(C)C

{"conformer": "1", "shape": "C1-C2-C3-N4 -175°; C3-N4-O5-H26 -179°; C1-C2-C6-C7 43°; C7-C8-N9-O10 168°; C8-C12-O13-H31 111°; hydrogen bond O13-H···N15 1.81 Å; hydrogen bond N15-H···O10 2.30 Å", "energy_above_the_lowest_kj_per_mol": 0.0}
{"conformer": "2", "shape": "C1-C2-C3-N4 -174°; C3-N4-O5-H26 -179°; C1-C2-C6-C7 42°; C7-C8-N9-O10 161°; C8-C12-O13-H31 106°; hydrogen bond O13-H···N15 1.83 Å; hydrogen bond N15-H···O10 2.19 Å", "energy_above_the_lowest_kj_per_mol": 10.1}
{"conformer": "3", "shape": "C1-C2-C3-N4 177°; C3-N4-O5-H26 -180°; C1-C2-C6-C7 -143°; C7-C8-N9-O10 177°; C8-C12-O13-H31 113°; hydrogen bond O13-H···N15 1.81 Å; hydrogen bond N15-H···O10 2.28 Å", "energy_above_the_lowest_kj_per_mol": 12.3}
{"conformer": "4", "shape": "C1-C2-C3-N4 25°; C3-N4-O5-H26 -177°; C1-C2-C6-C7 -142°; C7-C8-N9-O10 176°; C8-C12-O13-H31 112°; hydrogen bond O13-H···N15 1.81 Å; hydrogen bond N15-H···O10 2.29 Å", "energy_above_the_lowest_kj_per_mol": 12.7}
{"conformer": "5", "shape": "C1-C2-C3-N4 26°; C3-N4-O5-H26 -178°; C1-C2-C6-C7 -123°; C7-C8-N9-O10 -71°; C8-C12-O13-H31 31°; hydrogen bond O13-H···O10 1.80 Å", "energy_above_the_lowest_kj_per_mol": 25.1}

## C=C(/C=N/O)[C@@H]1C[C@H]([N+](=O)[O-])[C@](O)(CN)[C@]1(CC)C(C)(C)C

{"conformer": "1", "shape": "C1-C2-C3-N4 -167°; C3-N4-O5-H26 -179°; C1-C2-C6-C7 33°; C7-C8-N9-O10 138°; C8-C12-O13-H31 -90°; hydrogen bond O13-H···N15 1.98 Å", "energy_above_the_lowest_kj_per_mol": 0.0}
{"conformer": "2", "shape": "C1-C2-C3-N4 24°; C3-N4-O5-H26 -178°; C1-C2-C6-C7 26°; C7-C8-N9-O10 152°; C8-C12-O13-H31 -91°; hydrogen bond O13-H···N15 1.90 Å", "energy_above_the_lowest_kj_per_mol": 13.7}
{"conformer": "3", "shape": "C1-C2-C3-N4 173°; C3-N4-O5-H26 179°; C1-C2-C6-C7 -139°; C7-C8-N9-O10 146°; C8-C12-O13-H31 -87°; hydrogen bond O13-H···N15 1.91 Å; hydrogen bond N15-H···O11 2.29 Å", "energy_above_the_lowest_kj_per_mol": 18.3}
{"conformer": "4", "shape": "C1-C2-C3-N4 -167°; C3-N4-O5-H26 -180°; C1-C2-C6-C7 33°; C7-C8-N9-O10 -30°; C8-C12-O13-H31 -141°; hydrogen bond O13-H···N15 1.92 Å", "energy_above_the_lowest_kj_per_mol": 21.4}
{"conformer": "5", "shape": "C1-C2-C3-N4 -175°; C3-N4-O5-H26 -180°; C1-C2-C6-C7 39°; C7-C8-N9-O10 -11°; C8-C12-O13-H31 -48°; hydrogen bond O13-H···O11 2.14 Å", "energy_above_the_lowest_kj_per_mol": 27.5}

## C=C(/C=N/O)[C@@H]1CC[C@@H](Cl)OC1

{"conformer": "1", "shape": "C1-C2-C3-N4 -178°; C3-N4-O5-H16 180°; C1-C2-C6-C7 17°; C2 on C6 equatorial; Cl10 on C9 equatorial", "energy_above_the_lowest_kj_per_mol": 0.0}
{"conformer": "2", "shape": "C1-C2-C3-N4 178°; C3-N4-O5-H16 179°; C1-C2-C6-C7 102°; C2 on C6 equatorial; Cl10 on C9 equatorial", "energy_above_the_lowest_kj_per_mol": 1.6}
{"conformer": "3", "shape": "C1-C2-C3-N4 -179°; C3-N4-O5-H16 180°; C1-C2-C6-C7 100°", "energy_above_the_lowest_kj_per_mol": 4.8}
{"conformer": "4", "shape": "C1-C2-C3-N4 -179°; C3-N4-O5-H16 -180°; C1-C2-C6-C7 15°", "energy_above_the_lowest_kj_per_mol": 6.6}